Conformers, computed (gas phase, atoms numbered as in the SMILES, hydrogens last, ±0.1 kcal/mol)

NC(=O)N/C(C#CNc1nnns1)=N/O:

conformer	shape	relative energy (kcal/mol)
1	H16-N1-C2-O3 178°; N1-C2-N4-C5 3°; C2-N4-C5-C6 178°; C7-N8-C9-N10 -179°; C5-N14-O15-H20 179°; hydrogen bond N1-H···N14 1.99 Å	0.00
2	H16-N1-C2-O3 -179°; N1-C2-N4-C5 -1°; C2-N4-C5-C6 179°; C7-N8-C9-N10 180°; C5-N14-O15-H20 180°; hydrogen bond N1-H···N14 1.99 Å	0.80
3	H16-N1-C2-O3 -13°; N1-C2-N4-C5 175°; C2-N4-C5-C6 28°; C7-N8-C9-N10 178°; C5-N14-O15-H20 -180°	2.46
4	H16-N1-C2-O3 2°; N1-C2-N4-C5 2°; C2-N4-C5-C6 180°; C7-N8-C9-N10 0°; C5-N14-O15-H20 179°; hydrogen bond N1-H···N14 1.98 Å	3.29

NC(=O)N/C(C#CNc1nnns1)=N\O:

conformer	shape	relative energy (kcal/mol)
1	H16-N1-C2-O3 154°; N1-C2-N4-C5 179°; C2-N4-C5-C6 -13°; C7-N8-C9-N10 180°; C5-N14-O15-H20 -180°	0.00
2	H16-N1-C2-O3 -12°; N1-C2-N4-C5 -180°; C2-N4-C5-C6 17°; C7-N8-C9-N10 -179°; C5-N14-O15-H20 179°	1.24
3	H16-N1-C2-O3 167°; N1-C2-N4-C5 -3°; C2-N4-C5-C6 7°; C7-N8-C9-N10 -1°; C5-N14-O15-H20 180°	1.54
4	H16-N1-C2-O3 13°; N1-C2-N4-C5 -6°; C2-N4-C5-C6 -4°; C7-N8-C9-N10 -179°; C5-N14-O15-H20 179°	1.70